Computed positions (Å), relaxed molecules. Atoms in the order of the SMILES, hydrogens last

O1: at (0.586, 3.030, 1.559)
C2: at (0.994, 2.235, 0.745)
O3: at (2.084, 2.477, -0.004)
C4: at (0.322, 0.926, 0.426)
C5: at (-0.725, 1.148, -0.675)
C6: at (-1.648, 2.332, -0.409)
O7: at (-2.238, 2.285, 0.877)
C8: at (1.322, -0.177, 0.057)
C9: at (0.650, -1.516, -0.056)
C10: at (0.455, -2.139, -1.284)
C11: at (-0.193, -3.368, -1.330)
N12: at (-0.653, -4.006, -0.253)
C13: at (-0.462, -3.404, 0.924)
C14: at (0.174, -2.180, 1.073)
H15: at (2.404, 3.352, 0.255)
H16: at (-0.210, 0.647, 1.337)
H17: at (-0.223, 1.297, -1.635)
H18: at (-1.318, 0.236, -0.750)
H19: at (-1.106, 3.273, -0.543)
H20: at (-2.463, 2.321, -1.129)
H21: at (-1.581, 2.612, 1.499)
H22: at (1.811, 0.076, -0.883)
H23: at (2.099, -0.228, 0.822)
H24: at (0.806, -1.677, -2.197)
H25: at (-0.350, -3.864, -2.280)
H26: at (-0.833, -3.933, 1.793)
H27: at (0.297, -1.752, 2.059)

SMILES: O=C(O)[C@@H](CCO)Cc1ccncc1


C1: at (0.321, 3.522, 2.676)
C2: at (0.986, 3.456, 1.325)
O3: at (0.886, 4.354, 0.520)
C4: at (1.782, 2.204, 1.011)
C5: at (0.976, 0.943, 1.217)
C6: at (-0.078, 0.619, 0.207)
C7: at (-0.146, -0.860, 0.417)
C8: at (-0.638, -1.723, -0.697)
C9: at (0.100, -2.834, -1.107)
C10: at (-0.362, -3.651, -2.133)
C11: at (-1.572, -3.368, -2.759)
C12: at (-2.316, -2.266, -2.353)
C13: at (-1.851, -1.449, -1.327)
C14: at (1.183, -0.189, 0.268)
H15: at (-0.473, 2.776, 2.727)
H16: at (1.034, 3.290, 3.467)
H17: at (-0.101, 4.510, 2.828)
H18: at (2.660, 2.184, 1.663)
H19: at (2.122, 2.281, -0.020)
H20: at (0.764, 0.688, 2.254)
H21: at (-0.432, 1.209, -0.620)
H22: at (-0.412, -1.202, 1.417)
H23: at (1.042, -3.052, -0.621)
H24: at (0.222, -4.505, -2.446)
H25: at (-1.930, -4.001, -3.558)
H26: at (-3.255, -2.039, -2.837)
H27: at (-2.431, -0.592, -1.012)
H28: at (1.919, -0.304, -0.507)

SMILES: CC(=O)C[C@H]1[C@@H]2[C@@H](c3ccccc3)[C@H]12


O1: at (1.573, 1.246, -1.843)
C2: at (0.700, 1.983, -2.223)
O3: at (0.930, 3.107, -2.915)
C4: at (-0.769, 1.779, -1.985)
N5: at (-0.947, 0.539, -1.283)
C6: at (-2.157, 0.134, -0.849)
S7: at (-3.564, 0.974, -1.164)
N8: at (-2.169, -1.019, -0.138)
C9: at (-1.034, -1.901, 0.041)
C10: at (0.042, -1.340, 0.945)
C11: at (1.384, -1.514, 0.623)
C12: at (2.382, -1.016, 1.456)
C13: at (2.039, -0.336, 2.617)
C14: at (0.697, -0.149, 2.939)
C15: at (-0.296, -0.646, 2.106)
H16: at (1.887, 3.179, -3.021)
H17: at (-1.164, 2.627, -1.422)
H18: at (-1.295, 1.775, -2.940)
H19: at (-0.100, 0.118, -0.928)
H20: at (-3.090, -1.336, 0.104)
H21: at (-0.595, -2.154, -0.929)
H22: at (-1.424, -2.826, 0.464)
H23: at (1.653, -2.031, -0.291)
H24: at (3.420, -1.150, 1.190)
H25: at (2.811, 0.057, 3.263)
H26: at (0.426, 0.388, 3.837)
H27: at (-1.339, -0.484, 2.345)

SMILES: O=C(O)CNC(=S)NCc1ccccc1


C1: at (-2.564, 2.527, 0.726)
C2: at (-1.656, 1.364, 1.023)
O3: at (-1.948, 0.509, 1.832)
C4: at (-0.351, 1.326, 0.258)
C5: at (0.339, -0.028, 0.246)
C6: at (1.662, 0.029, -0.507)
C7: at (2.445, -1.265, -0.326)
C8: at (1.573, -2.468, -0.518)
C9: at (0.238, -2.418, -0.527)
C10: at (-0.525, -1.162, -0.289)
Br11: at (-1.412, -0.666, -2.002)
H12: at (-2.003, 3.462, 0.743)
H13: at (-3.378, 2.560, 1.442)
H14: at (-2.964, 2.408, -0.281)
H15: at (-0.522, 1.683, -0.759)
H16: at (0.309, 2.062, 0.731)
H17: at (0.538, -0.313, 1.286)
H18: at (1.454, 0.188, -1.568)
H19: at (2.251, 0.881, -0.163)
H20: at (3.280, -1.305, -1.027)
H21: at (2.888, -1.300, 0.675)
H22: at (2.060, -3.425, -0.655)
H23: at (-0.341, -3.315, -0.698)
H24: at (-1.376, -1.333, 0.362)

SMILES: CC(=O)C[C@@H]1CCC=C[C@@H]1Br


O1: at (2.043, -2.822, 0.573)
C2: at (1.045, -2.608, -0.062)
O3: at (0.474, -3.506, -0.874)
C4: at (0.261, -1.305, -0.026)
N5: at (0.917, -0.426, 0.900)
C6: at (0.178, 0.555, 1.563)
C7: at (0.681, 1.100, 2.750)
C8: at (-0.007, 2.098, 3.422)
C9: at (-1.204, 2.557, 2.898)
F10: at (-1.872, 3.528, 3.548)
C11: at (-1.724, 2.044, 1.730)
C12: at (-1.030, 1.040, 1.058)
C13: at (0.149, -0.724, -1.427)
C14: at (-0.889, -1.091, -2.276)
C15: at (-0.944, -0.534, -3.547)
N16: at (-0.049, 0.340, -4.013)
C17: at (0.943, 0.682, -3.188)
C18: at (1.085, 0.187, -1.897)
H19: at (1.024, -4.299, -0.845)
H20: at (-0.752, -1.569, 0.307)
H21: at (1.607, -0.901, 1.461)
H22: at (1.617, 0.733, 3.149)
H23: at (0.373, 2.520, 4.340)
H24: at (-2.657, 2.427, 1.343)
H25: at (-1.430, 0.659, 0.129)
H26: at (-1.646, -1.796, -1.957)
H27: at (-1.747, -0.800, -4.223)
H28: at (1.658, 1.395, -3.577)
H29: at (1.895, 0.514, -1.262)

SMILES: O=C(O)[C@@H](Nc1ccc(F)cc1)c1ccncc1


N1: at (0.337, -1.352, -0.674)
C2: at (-0.013, -0.197, -1.032)
C3: at (0.322, 0.522, -2.308)
F4: at (1.016, -0.320, -3.146)
O5: at (-0.781, 0.605, -0.265)
C6: at (-1.041, 0.109, 1.030)
C7: at (0.184, 0.222, 1.908)
O8: at (1.201, 0.784, 1.620)
O9: at (-0.041, -0.375, 3.093)
H10: at (0.902, -1.779, -1.402)
H11: at (-0.590, 0.846, -2.807)
H12: at (0.942, 1.389, -2.084)
H13: at (-1.366, -0.929, 1.003)
H14: at (-1.830, 0.731, 1.446)
H15: at (0.760, -0.256, 3.618)

SMILES: N=C(CF)OCC(=O)O


C1: at (-3.469, -1.241, -2.095)
P2: at (-2.374, -2.151, -0.934)
C3: at (-2.972, -1.493, 0.668)
C4: at (-0.871, -1.187, -1.175)
C5: at (-0.140, -0.585, -0.228)
C6: at (1.117, 0.105, -0.586)
O7: at (1.591, 0.185, -1.691)
O8: at (1.682, 0.663, 0.506)
C9: at (2.907, 1.389, 0.266)
B10: at (3.418, 1.945, 1.652)
O11: at (2.760, 1.686, 2.812)
O12: at (4.547, 2.697, 1.660)
H13: at (-3.113, -1.385, -3.114)
H14: at (-4.476, -1.654, -2.029)
H15: at (-3.502, -0.175, -1.875)
H16: at (-2.965, -0.403, 0.689)
H17: at (-3.990, -1.848, 0.827)
H18: at (-2.359, -1.875, 1.482)
H19: at (-0.483, -1.152, -2.189)
H20: at (-0.429, -0.568, 0.814)
H21: at (2.719, 2.187, -0.453)
H22: at (3.635, 0.724, -0.200)
H23: at (1.982, 1.149, 2.650)
H24: at (4.784, 2.986, 2.543)

SMILES: CP(C)/C=C/C(=O)OCB(O)O


C1: at (2.874, -1.072, -2.170)
C2: at (2.122, 0.005, -1.954)
C3: at (1.264, 0.173, -0.735)
C4: at (-0.226, 0.286, -1.127)
C5: at (-1.122, 0.520, 0.055)
C6: at (-1.843, -0.529, 0.626)
C7: at (-2.641, -0.320, 1.747)
C8: at (-2.729, 0.945, 2.313)
C9: at (-2.014, 2.000, 1.755)
C10: at (-1.218, 1.787, 0.635)
C11: at (1.517, -0.984, 0.187)
C12: at (2.303, -2.008, -0.136)
O13: at (2.997, -2.128, -1.310)
H14: at (3.476, -1.219, -3.053)
H15: at (2.117, 0.774, -2.715)
H16: at (1.526, 1.106, -0.224)
H17: at (-0.516, -0.630, -1.643)
H18: at (-0.328, 1.109, -1.840)
H19: at (-1.777, -1.516, 0.187)
H20: at (-3.193, -1.146, 2.173)
H21: at (-3.352, 1.111, 3.181)
H22: at (-2.080, 2.988, 2.187)
H23: at (-0.668, 2.612, 0.201)
H24: at (1.029, -1.010, 1.151)
H25: at (2.482, -2.855, 0.506)

SMILES: C1=CC(Cc2ccccc2)C=CO1